**Deprotonation enthalpies (calculated, isolated molecules, 298.15 K, ±0.6 kcal/mol)**

CC(=O)Nc1csc(Br)n1

| ion formed | atom | deprotonation enthalpy (kcal/mol) |
| --- | --- | --- |
| CC(=O)[N-]c1csc(Br)n1 | N | 342.9 |
| [CH2-]C(=O)Nc1csc(Br)n1 | C | 363.3 |

CC(=O)Nc1csc(C(C)(C)C)n1

| ion formed | atom | deprotonation enthalpy (kcal/mol) |
| --- | --- | --- |
| CC(=O)[N-]c1csc(C(C)(C)C)n1 | N | 348.1 |
| [CH2-]C(=O)Nc1csc(C(C)(C)C)n1 | C | 368.1 |

CC(=O)Nc1csc(C(F)(F)F)n1

| ion formed | atom | deprotonation enthalpy (kcal/mol) |
| --- | --- | --- |
| CC(=O)[N-]c1csc(C(F)(F)F)n1 | N | 340.3 |
| [CH2-]C(=O)Nc1csc(C(F)(F)F)n1 | C | 360.8 |

CC(=O)Nc1csc(C=O)n1

| ion formed | atom | deprotonation enthalpy (kcal/mol) |
| --- | --- | --- |
| CC(=O)[N-]c1csc(C=O)n1 | N | 340.1 |
| [CH2-]C(=O)Nc1csc(C=O)n1 | C | 360.2 |

CC(=O)Nc1csc(Cc2ccccc2)n1

| ion formed | atom | deprotonation enthalpy (kcal/mol) |
| --- | --- | --- |
| CC(=O)[N-]c1csc(Cc2ccccc2)n1 | N | 347.0 |
| [CH2-]C(=O)Nc1csc(Cc2ccccc2)n1 | C | 366.8 |

CC(=O)Nc1csc(NC(C)=O)n1

| ion formed | atom | deprotonation enthalpy (kcal/mol) |
| --- | --- | --- |
| CC(=O)[N-]c1nc(NC(C)=O)cs1 | N | 335.7 |
| CC(=O)[N-]c1csc(NC(C)=O)n1 | N | 346.1 |
| [CH2-]C(=O)Nc1nc(NC(C)=O)cs1 | C | 357.2 |
| [CH2-]C(=O)Nc1csc(NC(C)=O)n1 | C | 367.1 |

CC(=O)Nc1csc(O)n1

| ion formed | atom | deprotonation enthalpy (kcal/mol) |
| --- | --- | --- |
| CC(=O)Nc1csc([O-])n1 | O | 327.7 |
| CC(=O)[N-]c1csc(O)n1 | N | 346.8 |
| [CH2-]C(=O)Nc1csc(O)n1 | C | 366.8 |

CC(=O)Nc1csc(S(C)(=O)=O)n1

| ion formed | atom | deprotonation enthalpy (kcal/mol) |
| --- | --- | --- |
| CC(=O)[N-]c1csc(S(C)(=O)=O)n1 | N | 337.3 |
| [CH2-]S(=O)(=O)c1nc(NC(C)=O)cs1 | C | 355.8 |
| [CH2-]C(=O)Nc1csc(S(C)(=O)=O)n1 | C | 358.5 |